## Geometry and vibrations (calculated, isolated molecules, Å, at the energy minimum)

### CSc1nccc(C#N)n1, C6H5N3S

15
CSc1nccc(C#N)n1 C6H5N3S
C 0.2803 -2.7253 0.9834
H 0.0894 -2.8961 -0.0711
N 2.3277 0.9593 -2.7544
C 0.4868 0.9390 -0.9177
C -0.6264 -0.1659 0.7054
C 1.5141 0.9319 -1.9324
S -0.9281 -1.5852 1.6696
H 0.1548 -3.6507 1.5401
H -1.8688 2.8205 0.5449
C -0.2702 2.0775 -0.7003
H 1.2872 -2.3437 1.1177
H -0.1194 2.9786 -1.2726
N -1.4207 0.8752 1.0100
N 0.3248 -0.1949 -0.2262
C -1.2316 1.9798 0.3035

Harmonic vibrations (cm^-1): 86, 117, 134, 152, 186, 215, 353, 372, 435, 446, 479, 572, 662, 716, 748, 790, 851, 884, 984, 991, 999, 1005, 1102, 1209, 1234, 1276, 1355, 1382, 1447, 1468, 1482, 1594, 1601, 2291, 3064, 3162, 3169, 3185, 3233
Zero-point energy: 2.816 eV
Entropy at 298.15 K (vibrations below 60 cm^-1 counted as 60): 397.5 J/(mol K)
Rotational constants (GHz): 1.983, 0.853, 0.599

### CSc1nccc(C(N)=O)n1, C6H7N3OS

18
CSc1nccc(C(N)=O)n1 C6H7N3OS
N -0.7098 0.4141 0.1514
C -1.0275 2.0593 -1.6125
H 2.5472 -0.8948 -1.2946
N -2.1523 2.3842 -0.9488
H 1.5345 -2.0192 2.7433
C 0.0209 -0.5693 0.6928
N 1.1662 -1.0570 0.2193
O -0.6444 2.5860 -2.6405
C 1.6175 -0.4984 -0.9084
H -2.7360 3.1137 -1.3111
H -2.3876 1.8886 -0.1077
H 0.6393 -3.2160 1.7853
H 1.3042 0.9817 -2.4682
C -0.2338 0.9486 -0.9697
H 0.2078 -2.9420 3.4911
S -0.6607 -1.2285 2.1612
C 0.5646 -2.4760 2.5754
C 0.9499 0.5249 -1.5583

Harmonic vibrations (cm^-1): 59, 72, 140, 153, 161, 188, 229, 312, 316, 387, 431, 457, 524, 525, 618, 649, 720, 744, 764, 810, 863, 884, 984, 993, 1003, 1012, 1096, 1102, 1205, 1209, 1253, 1360, 1365, 1399, 1467, 1469, 1483, 1596, 1604, 1621, 1772, 3062, 3159, 3168, 3184, 3240, 3595, 3742
Zero-point energy: 3.605 eV
Entropy at 298.15 K (vibrations below 60 cm^-1 counted as 60): 426.7 J/(mol K)
Rotational constants (GHz): 2.220, 0.580, 0.461

### CSc1nccc([N+](=O)[O-])n1, C5H5N3O2S

16
CSc1nccc([N+](=O)[O-])n1 C5H5N3O2S
N -0.1326 0.0523 0.3152
H -2.5898 -0.5522 1.2892
O 0.5072 1.8421 2.1265
O 2.0490 2.6796 0.8463
C 1.1543 -0.0358 -2.0760
S -1.6647 -2.0107 -0.3859
N 1.1501 1.8892 1.0988
H -1.3876 -1.6610 1.9786
C -0.4124 -0.8308 -0.6457
C -2.2044 -1.5665 1.2706
H -2.9951 -2.2712 1.5158
N 0.1904 -0.9158 -1.8421
H 1.6414 -0.1020 -3.0395
C 0.8309 0.8990 0.0291
H 2.3225 1.6502 -1.3309
C 1.5407 0.9335 -1.1499

Harmonic vibrations (cm^-1): 27, 87, 134, 143, 166, 186, 256, 360, 389, 432, 439, 543, 560, 687, 742, 754, 787, 790, 866, 900, 983, 994, 1002, 1007, 1088, 1189, 1237, 1254, 1358, 1377, 1391, 1449, 1468, 1480, 1575, 1613, 1653, 3065, 3163, 3170, 3191, 3261
Zero-point energy: 2.927 eV
Entropy at 298.15 K (vibrations below 60 cm^-1 counted as 60): 415.9 J/(mol K)
Rotational constants (GHz): 1.733, 0.701, 0.501

### Cc1nccc(-c2ccccc2)n1, C11H10N2

23
Cc1nccc(-c2ccccc2)n1 C11H10N2
C 1.1983 1.2663 -0.7002
C 1.8272 2.5036 -0.6752
H -1.1932 -2.1347 -3.0503
H 2.1127 4.3355 0.4106
C 1.6247 3.3714 0.3937
C -0.7491 -1.0886 1.4658
H 1.3405 0.5878 -1.5280
H -0.1769 -3.4514 -2.4722
C -0.2845 -0.4520 0.3155
H -1.7304 -2.8718 2.1545
C 0.3662 0.8762 0.3514
N -1.4819 -2.9142 0.1131
H -0.6369 -0.6534 2.4463
C -0.9912 -2.2373 -0.9310
H 0.6147 3.6695 2.2647
C 0.7873 2.9954 1.4379
H -0.5004 1.4826 2.2269
H -1.9261 -3.5795 -2.2971
C 0.1635 1.7542 1.4182
H 2.4749 2.7923 -1.4909
N -0.4038 -1.0387 -0.8817
C -1.3462 -2.3253 1.3026
C -1.0893 -2.8879 -2.2746

Harmonic vibrations (cm^-1): 10, 40, 90, 130, 184, 240, 305, 340, 410, 425, 449, 501, 585, 624, 634, 636, 704, 738, 762, 803, 854, 862, 892, 944, 994, 1001, 1005, 1011, 1012, 1018, 1049, 1071, 1100, 1114, 1140, 1174, 1201, 1208, 1295, 1316, 1342, 1354, 1395, 1435, 1470, 1483, 1491, 1498, 1536, 1600, 1622, 1635, 1653, 3053, 3128, 3167, 3175, 3182, 3189, 3198, 3208, 3216, 3223
Zero-point energy: 5.029 eV
Entropy at 298.15 K (vibrations below 60 cm^-1 counted as 60): 428.3 J/(mol K)
Rotational constants (GHz): 2.103, 0.478, 0.395

### Cc1nccc(C(C)C)n1, C8H12N2

22
Cc1nccc(C(C)C)n1 C8H12N2
C 0.5508 1.7989 -0.1402
H -1.2924 1.4132 1.6262
H 1.5954 -2.5390 -1.4706
C -0.6262 -0.5035 2.3272
H 0.2475 2.7042 0.3646
C 1.3119 -0.4276 -1.3977
C -2.3836 -0.1080 0.5746
C -0.0256 0.5710 0.1646
H -2.2010 -1.0897 0.1404
H -1.3960 -0.5958 3.0926
H 1.0694 -1.8159 -2.9877
H 2.0246 2.7303 -1.4045
N 0.3596 -0.5426 -0.4678
N 1.9241 0.7073 -1.7566
C 1.5312 1.8098 -1.1185
C 1.7133 -1.6755 -2.1188
H -3.1670 -0.1991 1.3262
H -2.7396 0.5539 -0.2144
C -1.1000 0.4222 1.2093
H 0.2821 -0.1269 2.7967
H -0.4167 -1.4925 1.9223
H 2.7383 -1.5946 -2.4678

Harmonic vibrations (cm^-1): 16, 38, 117, 177, 182, 227, 261, 303, 312, 381, 441, 471, 585, 592, 648, 732, 802, 854, 886, 936, 942, 980, 1001, 1008, 1018, 1071, 1118, 1130, 1137, 1184, 1213, 1252, 1312, 1349, 1382, 1398, 1405, 1414, 1445, 1471, 1490, 1492, 1498, 1500, 1508, 1523, 1610, 1625, 3038, 3039, 3045, 3052, 3114, 3117, 3124, 3127, 3128, 3166, 3171, 3206
Zero-point energy: 5.131 eV
Entropy at 298.15 K (vibrations below 60 cm^-1 counted as 60): 414.9 J/(mol K)
Rotational constants (GHz): 2.273, 0.976, 0.803